Bond lengths and angles of CC(=O)N1CCN(O)CC1, calculated (gas phase, atoms numbered as in the SMILES, hydrogens last):

bond: length (Å)
- C1-C2: 1.512
- C2=O3: 1.221
- C2-N4: 1.365
- N4-C5: 1.448
- C5-C6: 1.521
- C6-N7: 1.457
- N7-O8: 1.439
- N7-C9: 1.459
- C9-C10: 1.518
- C10-N4: 1.451
- C1-H11: 1.084
- C1-H12: 1.089
- C1-H13: 1.089
- C5-H14: 1.095
- C5-H15: 1.085
- C6-H16: 1.097
- C6-H17: 1.088
- O8-H18: 0.960
- C9-H19: 1.097
- C9-H20: 1.088
- C10-H21: 1.094
- C10-H22: 1.085

angle: value (degrees)
- C1-C2-O3: 121.0
- C1-C2-N4: 117.2
- O3-C2-N4: 121.8
- C2-N4-C5: 125.8
- C2-N4-C10: 119.9
- C5-N4-C10: 114.1
- N4-C5-C6: 110.0
- C5-C6-N7: 108.9
- C6-N7-O8: 105.7
- C6-N7-C9: 109.7
- O8-N7-C9: 106.1
- N7-C9-C10: 108.9
- C9-C10-N4: 109.9